Enthalpies of homolysis, computed (gas phase, 298.15 K, from a machine-learned potential, ±0.6 kcal/mol):

OC(c1ccoc1)n1nnc(C(F)F)n1

| bond | radicals formed | enthalpy of homolysis (kcal/mol) |
| --- | --- | --- |
| C-H | OC(c1[c]coc1)n1nnc(C(F)F)n1 + [H] (hydrogen atom) | 121.1 |
| C-H | OC(c1[c]occ1)n1nnc(C(F)F)n1 + [H] (hydrogen atom) | 120.6 |
| C-H | OC(c1c[c]oc1)n1nnc(C(F)F)n1 + [H] (hydrogen atom) | 120.6 |
| C-C | OC(c1ccoc1)n1n[c]nn1 + F[CH]F | 111.8 |
| C-F | OC(c1ccoc1)n1nnc([CH]F)n1 + [F] (fluorine atom) | 109.6 |
| O-H | [O]C(c1ccoc1)n1nnc(C(F)F)n1 + [H] (hydrogen atom) | 108.9 |
| C-C | O[CH]n1nnc(C(F)F)n1 + [c]1ccoc1 | 101.8 |
| C-H | OC(c1ccoc1)n1nnc([C](F)F)n1 + [H] (hydrogen atom) | 98.1 |
| C-N | O[CH]c1ccoc1 + FC(F)C1=N[N]N=N1 | 92.7 |
| C-H | O[C](c1ccoc1)n1nnc(C(F)F)n1 + [H] (hydrogen atom) | 81.7 |
| C-O | [OH] (hydroxyl radical) + FC(F)c1nnn([CH]c2ccoc2)n1 | 81.5 |

CSc1ccc2ccc(N)cc2n1

| bond | radicals formed | enthalpy of homolysis (kcal/mol) |
| --- | --- | --- |
| C-H | CSc1ccc2ccc(N)[c]c2n1 + [H] (hydrogen atom) | 115.6 |
| C-H | CSc1[c]cc2ccc(N)cc2n1 + [H] (hydrogen atom) | 113.8 |
| C-H | CSc1ccc2c[c]c(N)cc2n1 + [H] (hydrogen atom) | 113.5 |
| C-H | CSc1ccc2[c]cc(N)cc2n1 + [H] (hydrogen atom) | 112.8 |
| C-H | CSc1c[c]c2ccc(N)cc2n1 + [H] (hydrogen atom) | 112.3 |
| C-N | CSc1ccc2cc[c]cc2n1 + [NH2] (amino radical) | 104.9 |
| C-H | [CH2]Sc1ccc2ccc(N)cc2n1 + [H] (hydrogen atom) | 94.5 |
| N-H | CSc1ccc2ccc([NH])cc2n1 + [H] (hydrogen atom) | 91.0 |
| C-S | C[S] + Nc1ccc2cc[c]nc2c1 | 84.4 |
| C-S | [CH3] (methyl radical) + Nc1ccc2ccc([S])nc2c1 | 74.8 |

CC(=O)OC1CCC(S(C)(=O)=O)CC1

| bond | radicals formed | enthalpy of homolysis (kcal/mol) |
| --- | --- | --- |
| C-H | [CH2]S(=O)(=O)C1CCC(OC(C)=O)CC1 + [H] (hydrogen atom) | 104.3 |
| C-O | C[C]=O (acetyl radical) + CS(=O)(=O)C1CCC([O])CC1 | 100.9 |
| C-H | CC(=O)OC1[CH]CC(S(C)(=O)=O)CC1 + [H] (hydrogen atom) | 100.5 |
| C-H | CC(=O)O[C]1CCC(S(C)(=O)=O)CC1 + [H] (hydrogen atom) | 99.6 |
| C-H | [CH2]C(=O)OC1CCC(S(C)(=O)=O)CC1 + [H] (hydrogen atom) | 98.7 |
| C-H | CC(=O)OC1C[CH]C(S(C)(=O)=O)CC1 + [H] (hydrogen atom) | 98.0 |
| C-H | CC(=O)OC1CC[C](S(C)(=O)=O)CC1 + [H] (hydrogen atom) | 97.6 |
| C-C | [CH3] (methyl radical) + CS(=O)(=O)C1CCC(O[C]=O)CC1 | 94.1 |
| C-O | CC([O])=O + CS(=O)(=O)C1CC[CH]CC1 | 90.6 |
| C-S | CC(=O)OC1CC[CH]CC1 + C[S](=O)=O | 71.9 |
| C-S | CC(=O)OC1CCC([S](=O)=O)CC1 + [CH3] (methyl radical) | 71.1 |

OB(O)OCF

| bond | radicals formed | enthalpy of homolysis (kcal/mol) |
| --- | --- | --- |
| B-O | [OH] (hydroxyl radical) + O[B]OCF | 150.0 |
| B-O | O[B]O + [O]CF | 132.9 |
| O-H | [O]B(O)OCF + [H] (hydrogen atom) | 120.5 |
| C-F | [CH2]OB(O)O + [F] (fluorine atom) | 115.9 |
| C-O | [O]B(O)O + [CH2]F | 103.7 |
| C-H | OB(O)O[CH]F + [H] (hydrogen atom) | 99.8 |

NCC=Cc1cccc(C=O)c1

| bond | radicals formed | enthalpy of homolysis (kcal/mol) |
| --- | --- | --- |
| C-C | [CH]=CCN + O=Cc1c[c]ccc1 | 117.1 |
| C-H | NCC=Cc1cc[c]c(C=O)c1 + [H] (hydrogen atom) | 113.7 |
| C-H | NCC=Cc1[c]c(C=O)ccc1 + [H] (hydrogen atom) | 113.0 |
| C-H | NCC=Cc1c[c]cc(C=O)c1 + [H] (hydrogen atom) | 112.9 |
| C-H | NCC=Cc1[c]ccc(C=O)c1 + [H] (hydrogen atom) | 112.3 |
| C-H | NC[C]=Cc1cccc(C=O)c1 + [H] (hydrogen atom) | 107.8 |
| C-H | NCC=[C]c1cccc(C=O)c1 + [H] (hydrogen atom) | 104.2 |
| N-H | [NH]CC=Cc1cccc(C=O)c1 + [H] (hydrogen atom) | 100.3 |
| C-C | NCC=Cc1c[c]ccc1 + [CH]=O (formyl radical) | 99.2 |
| C-C | [CH2]N + [CH]=Cc1cccc(C=O)c1 | 93.8 |
| C-H | NCC=Cc1cccc([C]=O)c1 + [H] (hydrogen atom) | 91.0 |
| C-H | N[CH]C=Cc1cccc(C=O)c1 + [H] (hydrogen atom) | 73.6 |
| C-N | [NH2] (amino radical) + [CH2]C=Cc1cccc(C=O)c1 | 66.7 |

Cc1cc(C(F)(F)F)c(F)c(C)c1Br

| bond | radicals formed | enthalpy of homolysis (kcal/mol) |
| --- | --- | --- |
| C-F | Cc1[c]c(C(F)(F)F)cc(C)c1Br + [F] (fluorine atom) | 124.5 |
| C-F | Cc1cc([C](F)F)c(F)c(C)c1Br + [F] (fluorine atom) | 119.8 |
| C-H | Cc1[c]c(C(F)(F)F)c(F)c(C)c1Br + [H] (hydrogen atom) | 114.4 |
| C-C | Cc1c[c]c(F)c(C)c1Br + F[C](F)F | 110.5 |
| C-C | Cc1cc(C(F)(F)F)c(F)[c]c1Br + [CH3] (methyl radical) | 108.3 |
| C-C | [CH3] (methyl radical) + Cc1c(Br)[c]cc(C(F)(F)F)c1F | 106.3 |
| C-H | [CH2]c1cc(C(F)(F)F)c(F)c(C)c1Br + [H] (hydrogen atom) | 90.8 |
| C-H | [CH2]c1c(F)c(C(F)(F)F)cc(C)c1Br + [H] (hydrogen atom) | 90.7 |
| C-Br | Cc1[c]c(C)c(F)c(C(F)(F)F)c1 + [Br] (bromine atom) | 82.2 |